# Bond lengths and angles of Nc1ccc(/C=C/C=C/C=C/C(F)F)cc1, computed (gas phase, atoms numbered as in the SMILES, hydrogens last)

bond,length (Å)
N1-C2,1.394
C2:C3,1.399
C3:C4,1.383
C4:C5,1.401
C5-C6,1.457
C6=C7,1.348
C7-C8,1.441
C8=C9,1.350
C9-C10,1.445
C10=C11,1.340
C11-C12,1.488
C12-F13,1.366
C12-F14,1.357
C5:C15,1.398
C15:C16,1.386
C16:C2,1.395

angle,value (degrees)
N1-C2-C3,120.6
N1-C2-C16,120.8
C3-C2-C16,118.5
C2-C3-C4,120.8
C3-C4-C5,121.3
C4-C5-C6,123.6
C4-C5-C15,117.3
C6-C5-C15,119.1
C5-C6-C7,127.4
C6-C7-C8,122.5
C7-C8-C9,124.4
C8-C9-C10,122.7
C9-C10-C11,123.9
C10-C11-C12,123.4